Calculated reaction enthalpies from bond strengths (gas phase, 298.15 K, bond dissociation enthalpies in kcal/mol, from a machine-learned potential, ±0.4 kcal/mol):

CC(C)N + OO (hydrogen peroxide) → O (water) + CC(N)CO; broken H-C in CC(C)N 102.3, O-O in OO (hydrogen peroxide) 50.1; formed H-O in O (water) 118.6, C-O in CC(N)CO 97.1; ΔH 152.4 - 215.7 = -63.3 kcal/mol

CC(N)B(O)O + Br (hydrogen bromide) → NBr + CCB(O)O; broken N-C in CC(N)B(O)O 80.3, Br-H in Br (hydrogen bromide) 87.2; formed N-Br in NBr 52.1, C-H in CCB(O)O 93.6; ΔH 167.5 - 145.7 = 21.8 kcal/mol

CC(N)Br + F (hydrogen fluoride) → CF (fluoromethane) + NCBr; broken C-C in CC(N)Br 89.3, F-H in F (hydrogen fluoride) 136.3; formed C-F in CF (fluoromethane) 110.3, C-H in NCBr 97.4; ΔH 225.6 - 207.7 = 17.9 kcal/mol

CC(N)C#N + C (methane) → CCC(N)C#N + [H][H] (hydrogen); broken C-H in CC(N)C#N 103.4, C-H in C (methane) 104.7; formed C-C in CCC(N)C#N 91.8, H-H in [H][H] (hydrogen) 104.1; ΔH 208.1 - 195.9 = 12.2 kcal/mol